Isomers (computed, gas phase, 298.15 K)

**C7H9N3O3S (±0.2 kcal/mol)**

isomer: relative enthalpy (kcal/mol)
CC/C(=N\O)c1nc(C(=O)OC)ns1: 0.5
CC/C(=N/O)c1nc(C(=O)OC)ns1: 0.0

**C14H17NO2S (±0.8 kcal/mol)**

C#CCN(C)[C@]1(COc2ccsc2)[C@@H]2CCO[C@@H]21: 104.9
C=C[C@@H](C[C@H](C=C)c1ccc([N+](=O)[O-])cc1)SC: 91.4
CC(=O)[C@@H]1CC[C@H](C#C[C@@H]2CCS[C@@H](C#N)O2)C1: 61.1
C#C[C@@H]1CCC[C@@H](NS(=O)(=O)c2ccccc2)C1: 43.6
CC(C)(CS(=O)(=O)c1ccccc1)n1cccc1: 18.1
CS(=O)(=O)[C@H]1CC[C@H](c2ccc(C#N)cc2)CC1: 4.8
CC(C)(C)c1ccc2ccc(S(C)(=O)=O)nc2c1: 2.6
CC(C)(C)c1ccc2ccc(S(C)(=O)=O)cc2n1: 0.0